# Electron affinities of radicals (calculated, isolated molecules, 298.15 K, machine-learned potential, ±1.9 kJ/mol)

radical               anion                  electron affinity (kJ/mol)
[O]C=C(O)CC(F)F       [O-]C=C(O)CC(F)F       169.8
[O]C(=CO)CC(F)F       [O-]C(=CO)CC(F)F       185.3
COC1[CH]C(=O)N(F)CC1  COC1[CH-]C(=O)N(F)CC1  220.0